## Conformers (computed, isolated molecules, atoms numbered as in the SMILES, hydrogens last, machine-learned potential, ±0.1 kcal/mol)

### CC(=O)NNC(=O)O

conformer: shape | ΔE (kcal/mol)
1: C1-C2-N4-N5 -173°; C2-N4-N5-C6 61°; N4-N5-C6-O7 -160°; N5-C6-O8-H14 179° | 0.00
2: C1-C2-N4-N5 -18°; C2-N4-N5-C6 -77°; N4-N5-C6-O7 9°; N5-C6-O8-H14 -178° | 0.00
3: C1-C2-N4-N5 173°; C2-N4-N5-C6 -128°; N4-N5-C6-O7 -16°; N5-C6-O8-H14 176° | 0.12
4: C1-C2-N4-N5 167°; C2-N4-N5-C6 95°; N4-N5-C6-O7 -163°; N5-C6-O8-H14 -8° | 3.24
5: C1-C2-N4-N5 19°; C2-N4-N5-C6 -120°; N4-N5-C6-O7 -169°; N5-C6-O8-H14 -5° | 3.66

### CCC(=O)N(C)CC

1: C1-C2-C3-O4 -1°; C2-C3-N5-C6 -11°; C3-N5-C7-C8 85° | 0.00
2: C1-C2-C3-O4 2°; C2-C3-N5-C6 177°; C3-N5-C7-C8 90° | 0.12
3: C1-C2-C3-O4 90°; C2-C3-N5-C6 5°; C3-N5-C7-C8 -86° | 0.84
4: C1-C2-C3-O4 -93°; C2-C3-N5-C6 179°; C3-N5-C7-C8 89° | 0.94
5: C1-C2-C3-O4 100°; C2-C3-N5-C6 -10°; C3-N5-C7-C8 87° | 1.00

### C[Si](C)(C)[C@H]1C=C(c2ccncc2)C1

1: C1-Si2-C5-C6 -48°; C6-C7-C8-C9 2° | 0.00
2: C1-Si2-C5-C6 -166°; C6-C7-C8-C9 -179° | 0.02